Calculated bond dissociation enthalpies (isolated molecules, 298.15 K, some bonds left out, machine-learned potential, ±3 kJ/mol)

COC(=O)c1cccc(CCF)c1:

bond	radicals formed	bond dissociation enthalpy (kJ/mol)
C-C	[CH2]c1cccc(C(=O)OC)c1 + [CH2]F	335
C-O	[CH3] + [O]C(=O)c1cccc(CCF)c1	367
C-H	COC(=O)c1cccc([CH]CF)c1 + [H]	378
C-H	[CH2]OC(=O)c1cccc(CCF)c1 + [H]	415
C-H	COC(=O)c1cccc(C[CH]F)c1 + [H]	418
C-O	C[O] + O=[C]c1cccc(CCF)c1	421
C-C	COC(=O)c1c[c]ccc1 + [CH2]CF	435
C-C	CO[C]=O + FCCc1c[c]ccc1	451
C-H	COC(=O)c1cc[c]c(CCF)c1 + [H]	472
C-H	COC(=O)c1c[c]cc(CCF)c1 + [H]	473
C-F	[CH2]Cc1cccc(C(=O)OC)c1 + [F]	474
C-H	COC(=O)c1[c]c(CCF)ccc1 + [H]	475
C-H	COC(=O)c1[c]ccc(CCF)c1 + [H]	477

COC(=O)c1cccc(CCNC(C)=O)c1:

bond	radicals formed	bond dissociation enthalpy (kJ/mol)
C-C	[CH2]c1cccc(C(=O)OC)c1 + [CH2]NC(C)=O	306
C-O	[CH3] + CC(=O)NCCc1cccc(C([O])=O)c1	367
C-C	COC(=O)c1cccc(CCN[C]=O)c1 + [CH3]	372
C-H	COC(=O)c1cccc([CH]CNC(C)=O)c1 + [H]	376
C-H	COC(=O)c1cccc(C[CH]NC(C)=O)c1 + [H]	394
C-N	COC(=O)c1cccc(CC[NH])c1 + C[C]=O	409
C-N	[CH2]Cc1cccc(C(=O)OC)c1 + CC([NH])=O	409
C-H	[CH2]C(=O)NCCc1cccc(C(=O)OC)c1 + [H]	413
C-H	[CH2]OC(=O)c1cccc(CCNC(C)=O)c1 + [H]	416
C-O	C[O] + CC(=O)NCCc1cccc([C]=O)c1	422
C-C	COC(=O)c1c[c]ccc1 + [CH2]CNC(C)=O	441
C-C	CO[C]=O + CC(=O)NCCc1c[c]ccc1	452
N-H	COC(=O)c1cccc(CC[N]C(C)=O)c1 + [H]	455
C-H	COC(=O)c1cc[c]c(CCNC(C)=O)c1 + [H]	471
C-H	COC(=O)c1c[c]cc(CCNC(C)=O)c1 + [H]	472
C-H	COC(=O)c1[c]ccc(CCNC(C)=O)c1 + [H]	477

COC(=O)c1cccc(CCOC(C)=O)c1:

bond	radicals formed	bond dissociation enthalpy (kJ/mol)
C-C	[CH2]c1cccc(C(=O)OC)c1 + [CH2]OC(C)=O	327
C-O	[CH3] + CC(=O)OCCc1cccc(C([O])=O)c1	365
C-O	[CH2]Cc1cccc(C(=O)OC)c1 + CC([O])=O	376
C-H	COC(=O)c1cccc([CH]COC(C)=O)c1 + [H]	378
C-C	COC(=O)c1cccc(CCO[C]=O)c1 + [CH3]	394
C-H	COC(=O)c1cccc(C[CH]OC(C)=O)c1 + [H]	413
C-H	[CH2]C(=O)OCCc1cccc(C(=O)OC)c1 + [H]	414
C-H	[CH2]OC(=O)c1cccc(CCOC(C)=O)c1 + [H]	415
C-O	COC(=O)c1cccc(CC[O])c1 + C[C]=O	419
C-O	C[O] + CC(=O)OCCc1cccc([C]=O)c1	421
C-C	COC(=O)c1c[c]ccc1 + [CH2]COC(C)=O	437
C-C	CO[C]=O + CC(=O)OCCc1c[c]ccc1	451
C-H	COC(=O)c1cc[c]c(CCOC(C)=O)c1 + [H]	471
C-H	COC(=O)c1c[c]cc(CCOC(C)=O)c1 + [H]	473
C-H	COC(=O)c1[c]c(CCOC(C)=O)ccc1 + [H]	474
C-H	COC(=O)c1[c]ccc(CCOC(C)=O)c1 + [H]	476

COC(=O)c1cccc(CCS(C)(=O)=O)c1:

bond	radicals formed	bond dissociation enthalpy (kJ/mol)
C-S	COC(=O)c1cccc(CC[S](=O)=O)c1 + [CH3]	300
C-S	[CH2]Cc1cccc(C(=O)OC)c1 + C[S](=O)=O	306
C-C	[CH2]c1cccc(C(=O)OC)c1 + [CH2]S(C)(=O)=O	341
C-O	[CH3] + CS(=O)(=O)CCc1cccc(C([O])=O)c1	367
C-H	COC(=O)c1cccc([CH]CS(C)(=O)=O)c1 + [H]	368
C-H	COC(=O)c1cccc(C[CH]S(C)(=O)=O)c1 + [H]	418
C-O	C[O] + CS(=O)(=O)CCc1cccc([C]=O)c1	421
C-C	COC(=O)c1c[c]ccc1 + [CH2]CS(C)(=O)=O	431
C-H	[CH2]S(=O)(=O)CCc1cccc(C(=O)OC)c1 + [H]	436
C-C	CO[C]=O + CS(=O)(=O)CCc1c[c]ccc1	450
C-H	COC(=O)c1cc[c]c(CCS(C)(=O)=O)c1 + [H]	471
C-H	COC(=O)c1c[c]cc(CCS(C)(=O)=O)c1 + [H]	471
C-H	COC(=O)c1[c]c(CCS(C)(=O)=O)ccc1 + [H]	473
C-H	COC(=O)c1[c]ccc(CCS(C)(=O)=O)c1 + [H]	475

COC(=O)c1cccc(CCS)c1:

bond	radicals formed	bond dissociation enthalpy (kJ/mol)
C-C	[CH2]c1cccc(C(=O)OC)c1 + [CH2]S	303
C-S	[CH2]Cc1cccc(C(=O)OC)c1 + [SH]	317
C-O	[CH3] + [O]C(=O)c1cccc(CCS)c1	367
S-H	COC(=O)c1cccc(CC[S])c1 + [H]	367
C-H	COC(=O)c1cccc([CH]CS)c1 + [H]	374
C-H	COC(=O)c1cccc(C[CH]S)c1 + [H]	394
C-H	[CH2]OC(=O)c1cccc(CCS)c1 + [H]	415
C-O	C[O] + O=[C]c1cccc(CCS)c1	421
C-C	COC(=O)c1c[c]ccc1 + [CH2]CS	431
C-C	CO[C]=O + SCCc1c[c]ccc1	451
C-H	COC(=O)c1cc[c]c(CCS)c1 + [H]	472
C-H	COC(=O)c1c[c]cc(CCS)c1 + [H]	472
C-H	COC(=O)c1[c]c(CCS)ccc1 + [H]	475
C-H	COC(=O)c1[c]ccc(CCS)c1 + [H]	477

COC(=O)c1cccc(CCSC)c1:

bond	radicals formed	bond dissociation enthalpy (kJ/mol)
C-C	[CH2]c1cccc(C(=O)OC)c1 + [CH2]SC	295
C-S	[CH2]Cc1cccc(C(=O)OC)c1 + C[S]	308
C-S	COC(=O)c1cccc(CC[S])c1 + [CH3]	309
C-H	COC(=O)c1cccc([CH]CSC)c1 + [H]	365
C-O	[CH3] + CSCCc1cccc(C([O])=O)c1	366
C-H	COC(=O)c1cccc(C[CH]SC)c1 + [H]	391
C-H	[CH2]SCCc1cccc(C(=O)OC)c1 + [H]	393
C-O	C[O] + CSCCc1cccc([C]=O)c1	421
C-C	COC(=O)c1c[c]ccc1 + [CH2]CSC	430
C-C	CO[C]=O + CSCCc1c[c]ccc1	452
C-H	COC(=O)c1c[c]cc(CCSC)c1 + [H]	472
C-H	COC(=O)c1cc[c]c(CCSC)c1 + [H]	473
C-H	COC(=O)c1[c]c(CCSC)ccc1 + [H]	475
C-H	COC(=O)c1[c]ccc(CCSC)c1 + [H]	477